**Isomers of C8H11NO2S2 (computed, isolated molecules, 298.15 K, ±0.2 kcal/mol)**

isomer                      relative enthalpy (kcal/mol)
C/N=C(/Cc1cccs1)S(C)(=O)=O  2.1
C/N=C(\Cc1cccs1)S(C)(=O)=O  0.0